## Electron affinities of radicals, calculated (isolated molecules, 298.15 K, machine-learned potential, ±0.5 kcal/mol)

| radical | anion | electron affinity (kcal/mol) |
| --- | --- | --- |
| N#Cc1csc(C([NH])=O)n1 | N#Cc1csc(C([NH-])=O)n1 | 86.8 |